# Bond dissociation enthalpies (calculated, gas phase, 298.15 K, some bonds left out, ±0.02 eV)

## O=C(CO)CC1CO1

bond	radicals formed	bond dissociation enthalpy (eV)
O-H	[O]CC(=O)CC1CO1 + [H] (hydrogen atom)	4.674
C-H	O=C(CO)CC1[CH]O1 + [H] (hydrogen atom)	4.511
C-H	O=C(CO)C[C]1CO1 + [H] (hydrogen atom)	4.437
C-H	O=C([CH]C1CO1)CO + [H] (hydrogen atom)	3.934
C-C	[CH2]C(=O)CO + [CH]1CO1	3.892
C-O	[CH2]C(=O)CC1CO1 + [OH] (hydroxyl radical)	3.889
C-C	O=[C]CO + [CH2]C1CO1	3.632
C-C	O=[C]CC1CO1 + [CH2]O	3.595
C-H	O=C([CH]O)CC1CO1 + [H] (hydrogen atom)	3.496

## O=C(CO)CCc1ccccc1

bond	radicals formed	bond dissociation enthalpy (eV)
C-H	O=C(CO)CCc1cc[c]cc1 + [H] (hydrogen atom)	4.902
C-H	O=C(CO)CCc1c[c]ccc1 + [H] (hydrogen atom)	4.892
C-H	O=C(CO)CCc1[c]cccc1 + [H] (hydrogen atom)	4.876
O-H	[O]CC(=O)CCc1ccccc1 + [H] (hydrogen atom)	4.702
C-C	[CH2]CC(=O)CO + [c]1ccccc1 (phenyl radical)	4.487
C-H	O=C(CO)C[CH]c1ccccc1 + [H] (hydrogen atom)	4.006
C-H	O=C([CH]Cc1ccccc1)CO + [H] (hydrogen atom)	3.991
C-O	[CH2]C(=O)CCc1ccccc1 + [OH] (hydroxyl radical)	3.930
C-C	O=[C]CO + [CH2]Cc1ccccc1	3.813
C-C	O=[C]CCc1ccccc1 + [CH2]O	3.596
C-H	O=C([CH]O)CCc1ccccc1 + [H] (hydrogen atom)	3.505
C-C	[CH2]C(=O)CO + [CH2]c1ccccc1 (benzyl radical)	3.148

## O=C(CO)COC(F)(F)F

bond	radicals formed	bond dissociation enthalpy (eV)
C-F	O=C(CO)CO[C](F)F + [F] (fluorine atom)	5.553
O-H	[O]CC(=O)COC(F)(F)F + [H] (hydrogen atom)	4.726
C-O	[O]CC(=O)CO + F[C](F)F	4.479
C-H	O=C([CH]OC(F)(F)F)CO + [H] (hydrogen atom)	3.900
C-O	[CH2]C(=O)CO + [O]C(F)(F)F	3.859
C-O	[CH2]C(=O)COC(F)(F)F + [OH] (hydroxyl radical)	3.834
C-C	O=[C]CO + [CH2]OC(F)(F)F	3.624
C-C	O=[C]COC(F)(F)F + [CH2]O	3.624
C-H	O=C([CH]O)COC(F)(F)F + [H] (hydrogen atom)	3.448

## O=C(CO)CS

bond	radicals formed	bond dissociation enthalpy (eV)
O-H	[O]CC(=O)CS + [H] (hydrogen atom)	4.630
C-O	[CH2]C(=O)CS + [OH] (hydroxyl radical)	3.861
S-H	O=C(CO)C[S] + [H] (hydrogen atom)	3.797
C-C	O=[C]CS + [CH2]O	3.550
C-H	O=C([CH]S)CO + [H] (hydrogen atom)	3.510
C-H	O=C([CH]O)CS + [H] (hydrogen atom)	3.475
C-C	O=[C]CO + [CH2]S	3.415
C-S	[CH2]C(=O)CO + [SH] (sulfanyl radical)	2.916

## O=C(COO)CC(F)(F)F

bond	radicals formed	bond dissociation enthalpy (eV)
C-F	O=C(COO)C[C](F)F + [F] (fluorine atom)	5.482
C-H	O=C([CH]C(F)(F)F)COO + [H] (hydrogen atom)	4.273
C-C	[CH2]C(=O)COO + F[C](F)F	3.945
O-H	[O]OCC(=O)CC(F)(F)F + [H] (hydrogen atom)	3.850
C-C	O=[C]COO + [CH2]C(F)(F)F	3.621
C-O	[CH2]C(=O)CC(F)(F)F + [O]O	2.719
O-O	[O]CC(=O)CC(F)(F)F + [OH] (hydroxyl radical)	1.956

## O=C(COO)Cc1ccccc1

bond	radicals formed	bond dissociation enthalpy (eV)
C-H	O=C(COO)Cc1cc[c]cc1 + [H] (hydrogen atom)	4.907
C-H	O=C(COO)Cc1[c]cccc1 + [H] (hydrogen atom)	4.900
C-H	O=C(COO)Cc1c[c]ccc1 + [H] (hydrogen atom)	4.897
C-C	[CH2]C(=O)COO + [c]1ccccc1 (phenyl radical)	4.196
O-H	[O]OCC(=O)Cc1ccccc1 + [H] (hydrogen atom)	3.822
C-H	O=C([CH]OO)Cc1ccccc1 + [H] (hydrogen atom)	3.666
C-H	O=C([CH]c1ccccc1)COO + [H] (hydrogen atom)	3.611
C-C	O=[C]COO + [CH2]c1ccccc1 (benzyl radical)	3.146
C-O	[CH2]C(=O)Cc1ccccc1 + [O]O	2.780
O-O	[O]CC(=O)Cc1ccccc1 + [OH] (hydroxyl radical)	1.915

## O=C(CS)CBr

bond	radicals formed	bond dissociation enthalpy (eV)
C-H	O=C([CH]Br)CS + [H] (hydrogen atom)	3.968
S-H	O=C(C[S])CBr + [H] (hydrogen atom)	3.801
C-C	O=[C]CS + [CH2]Br	3.545
C-H	O=C([CH]S)CBr + [H] (hydrogen atom)	3.533
C-C	O=[C]CBr + [CH2]S	3.322
C-S	[CH2]C(=O)CBr + [SH] (sulfanyl radical)	2.957
C-Br	[CH2]C(=O)CS + [Br] (bromine atom)	2.717

## O=C(CS)CC(F)(F)F

bond	radicals formed	bond dissociation enthalpy (eV)
C-F	O=C(CS)C[C](F)F + [F] (fluorine atom)	5.477
C-H	O=C([CH]C(F)(F)F)CS + [H] (hydrogen atom)	4.271
C-C	[CH2]C(=O)CS + F[C](F)F	3.980
S-H	O=C(C[S])CC(F)(F)F + [H] (hydrogen atom)	3.804
C-C	O=[C]CS + [CH2]C(F)(F)F	3.629
C-H	O=C([CH]S)CC(F)(F)F + [H] (hydrogen atom)	3.516
C-C	O=[C]CC(F)(F)F + [CH2]S	3.365
C-S	[CH2]C(=O)CC(F)(F)F + [SH] (sulfanyl radical)	2.939